**Bonds broken and formed, computed (isolated molecules, 298.15 K, bond dissociation enthalpies in kJ/mol, ±2 kJ/mol)**

C=CC=CC(=O)CCl + hydrogen bromide, Br → C=CC=CC(=O)Br + chloromethane, CCl: ΔH -6.5 kJ/mol
  broken: C-C in C=CC=CC(=O)CCl 331.5, Br-H in hydrogen bromide, Br 364.7
  formed: C-Br in C=CC=CC(=O)Br 287.9, C-H in chloromethane, CCl 414.8